Binding of pairs of molecules (calculated, isolated molecules, best geometry found, against the relaxed molecules far apart, ±0.1 kcal/mol)

pair                           energy gained on contact (kcal/mol)  closest contact
CCC(C)(C)O with O=c1cccc[nH]1  12.9                                 H···O 1.84 Å
C=C[C@@H](Cl)CO with OC=O      10.6                                 O···H 1.74 Å
COCSC with NC=O                6.9                                  O···H 1.97 Å
S/C=C/CS with c1cnc[nH]1       7.3                                  H···N 2.21 Å